**Effects of one substituent, calculated (isolated molecules, 298.15 K, from a machine-learned potential, ±0.6 kcal/mol)**

**Bond dissociation enthalpy**

substituent: molecule; product; bond dissociation enthalpy (kcal/mol)
amino: NCC(=O)c1cccc(F)c1; NC[C]=O + Fc1c[c]ccc1; 97.3
methoxycarbonyl: COC(=O)CC(=O)c1cccc(F)c1; COC(=O)C[C]=O + Fc1c[c]ccc1; 98.7
carbamoyl: NC(=O)CC(=O)c1cccc(F)c1; NC(=O)C[C]=O + Fc1c[c]ccc1; 99.0
hydroxy: O=C(CO)c1cccc(F)c1; O=[C]CO + Fc1c[c]ccc1; 100.4
acetamido: CC(=O)NCC(=O)c1cccc(F)c1; CC(=O)NC[C]=O + Fc1c[c]ccc1; 100.6

**Hydration of the carbonyl group with O**

substituent: molecule; product; reaction enthalpy (kcal/mol)
nitro: O=C(CN[N+](=O)[O-])C[N+](=O)[O-]; O=[N+]([O-])CC(O)(O)CN[N+](=O)[O-]; -12.1
methylsulfonyl: CS(=O)(=O)CC(=O)CN[N+](=O)[O-]; CS(=O)(=O)CC(O)(O)CN[N+](=O)[O-]; -9.6
acetoxy: CC(=O)OCC(=O)CN[N+](=O)[O-]; CC(=O)OCC(O)(O)CN[N+](=O)[O-]; -9.2
methylthio: CSCC(=O)CN[N+](=O)[O-]; CSCC(O)(O)CN[N+](=O)[O-]; -7.7
H: CC(=O)CN[N+](=O)[O-]; CC(O)(O)CN[N+](=O)[O-]; -6.8